Geometry (computed, gas phase, Å, at the energy minimum):

CC(C)(C)[C@@H]1CC[C@@H](CCO)C1=O, C11H20O2

Rotational constants (GHz): 1.416, 0.491, 0.406

33
CC(C)(C)[C@@H]1CC[C@@H](CCO)C1=O
H 1.6864 -1.4689 2.5176
H 1.0102 0.5446 1.4077
H -0.1781 -0.1385 3.6066
H 1.4137 -2.3020 0.9832
H 0.3927 2.7306 -0.0139
C -0.4773 2.1329 -0.2990
C -0.2884 -1.1429 1.6824
H -1.0840 -1.6530 3.6225
H 0.6694 -2.9098 2.4694
C 0.9964 0.7905 -3.7026
C -0.9294 1.2736 0.8808
H 1.3606 1.4036 -4.5260
C -1.3248 -1.9439 0.8945
H 1.8124 1.9138 -2.0694
C -0.0630 1.1145 -1.3610
C 0.8252 1.6710 -2.4703
H -1.8111 -0.2029 2.9325
C -0.8774 -0.7551 3.0389
H -2.2211 -1.3553 0.6934
H -1.2465 2.8155 -0.6553
C 0.5001 -0.0345 -0.5346
O 1.9365 -0.2469 -3.5481
H 0.3735 2.6129 -2.7942
H 1.7267 -0.7091 -2.7253
H 0.0167 0.3949 -4.0013
H -1.6294 -2.8188 1.4696
H -0.9855 1.8288 1.8141
C 0.9487 -2.0089 1.9210
H -0.9172 -2.2926 -0.0538
H -1.9218 0.8646 0.6774
O 1.1579 -0.9539 -0.9754
C 0.1055 0.1435 0.9290
H -0.9775 0.7017 -1.8102

CC(C)(C)[C@@H]1CC[C@@H](CN)C1=O, C10H19NO

Rotational constants (GHz): 1.688, 0.619, 0.540

31
CC(C)(C)[C@@H]1CC[C@@H](CN)C1=O
C 0.2884 2.0015 2.5873
H 1.2619 -0.8887 -0.0418
H 0.8116 -0.3571 -3.6081
H -1.2321 1.1491 -1.9103
O 0.8046 1.8632 -0.2524
H -0.5046 -2.3406 -3.0304
H -0.1521 1.9203 3.5816
H 0.4926 -0.7009 2.5774
C 1.0490 -0.2060 -2.5539
C -0.1087 -0.6984 -1.6853
H -1.1889 -2.5764 -1.4221
H -1.4237 1.3674 1.4570
C -0.3286 -2.1850 -1.9651
H 1.9598 -0.7650 -2.3309
H 0.5489 -2.7684 -1.6800
C -0.4639 -0.4380 2.1231
H -0.4371 -2.2784 0.9269
H -1.7136 -1.1423 0.5089
C 0.2393 -0.5184 -0.1939
N 1.7121 1.6779 2.6866
C -0.4049 1.0146 1.6624
H 2.1876 2.0137 1.8585
H 0.1049 3.0173 2.2258
H 2.1261 2.1570 3.4735
C -0.6699 -1.2208 0.8232
H -1.2518 -0.6158 2.8531
H 1.2463 0.8498 -2.3859
H -2.2289 -0.2397 -1.4472
C 0.2786 0.9255 0.3044
H -1.6281 -0.0946 -3.0945
C -1.3752 0.0773 -2.0478

CC(C)(C)[C@@H]1CC[C@H](OC(F)(F)F)C1=O, C10H15F3O2

Rotational constants (GHz): 1.017, 0.403, 0.380

30
CC(C)(C)[C@@H]1CC[C@H](OC(F)(F)F)C1=O
C 0.6886 -1.5113 2.9279
O 1.0449 -0.5411 2.0723
H 0.0101 -2.2447 -1.8618
H -0.1945 0.8374 3.0339
H -0.9563 1.7419 -0.6646
H 1.3463 0.3643 -2.5324
H 0.1203 -0.3945 -3.5456
C 1.0786 1.3571 -0.0603
C -0.3484 0.8780 -0.3720
C 1.0483 1.7307 1.4282
H 1.7931 0.5488 -0.2122
C 0.2745 0.3005 -2.7195
H 1.3817 2.1908 -0.6886
H 2.0316 1.7964 1.8873
C -0.8975 0.4436 0.9877
H -2.3719 0.5999 -2.2299
F 1.5784 -2.4838 2.8278
H -2.5579 -0.6529 -1.0011
H 1.1073 -1.4629 -0.7266
O -2.0208 0.0888 1.2373
C -0.4906 -0.1819 -1.4876
F -0.5181 -2.0148 2.6734
F 0.6719 -1.0877 4.1964
H 0.5322 2.6822 1.5706
H -0.5119 -1.9406 -0.2068
H -2.0695 -1.0894 -2.6455
C -1.9645 -0.3420 -1.8580
C 0.0648 -1.5328 -1.0376
C 0.2070 0.6366 2.0444
H -0.0774 1.2836 -3.0372

CC(C)(C)[C@@H]1CC[C@@H]([Si](C)(C)C)C1=O, C12H24OSi

Rotational constants (GHz): 1.169, 0.352, 0.321

38
CC(C)(C)[C@@H]1CC[C@@H]([Si](C)(C)C)C1=O
H 1.4213 -0.1146 1.6778
H 2.1980 1.8388 0.4944
H 0.4726 3.4289 2.3573
C -2.1177 1.6428 1.5029
H 0.8028 -2.9740 -0.8145
C -1.2448 -1.9945 -2.3407
C -0.9091 -0.0902 3.7233
H -1.6318 0.2982 4.4427
H 2.1438 -2.1822 -1.6579
H -1.2585 -2.8162 -3.0587
H -0.6652 0.4005 -1.4797
H -2.6090 0.7636 1.0835
H 0.5337 -1.7238 -4.3236
H 0.5811 2.2511 -0.0519
C -0.0454 -0.6119 0.2520
H -1.6084 -2.3610 -1.3840
H -1.9240 2.3449 0.6899
O -0.6691 -1.5619 0.6722
H 2.3225 -0.0155 -1.0938
H -0.0026 -0.3554 4.2696
C 1.2631 1.4157 0.1317
C 1.4332 0.6162 -1.1642
H -1.9298 -1.2240 -2.7010
H -1.3136 -1.0000 3.2803
Si -0.5472 1.1618 2.3942
H 1.2004 2.4319 3.6174
H 1.1321 -3.3434 -2.5082
H -0.3925 3.1433 3.8656
C 0.1730 -1.4346 -2.2141
C 0.6419 0.4206 1.1236
H 1.6541 -0.5880 -3.5731
C 0.6177 -0.9250 -3.5855
C 0.2604 2.6815 3.1230
H -0.0078 -0.0934 -3.9162
H 1.5446 1.2541 -2.0386
H -2.8186 2.1205 2.1894
C 1.1208 -2.5464 -1.7637
C 0.1780 -0.2585 -1.2214

CC(C)(C)[C@@H]1CC[C@H]([Si](C)(C)C)C1=O, C12H24OSi

Rotational constants (GHz): 1.085, 0.386, 0.361

38
CC(C)(C)[C@@H]1CC[C@H]([Si](C)(C)C)C1=O
H 0.5002 4.3646 -0.3181
H -2.4076 1.2686 -0.5929
C -0.8931 -0.2416 1.9104
H 2.5904 -3.1147 -0.3022
H -1.9867 4.1244 1.5105
H 2.4793 -2.9608 -2.0563
H 0.2399 -4.0608 -0.1832
H -0.9720 1.3911 -1.6164
H -1.3902 -2.2134 1.0954
H -1.0721 -3.2573 -1.0538
H 0.9505 -0.3233 -2.2053
C 0.8804 3.4540 0.1484
H 0.5510 -1.7817 -3.1138
C 0.3745 -1.2476 -2.1792
C -1.5601 1.9040 -0.8545
H -2.4525 2.5742 2.2032
H 0.7888 1.1476 2.2730
H -1.9588 2.8163 -1.3020
H -0.5802 -0.7322 2.8341
C 0.1727 0.7683 1.4526
C -1.5986 3.1860 1.9109
C 1.0733 -0.0122 0.5210
H 1.4704 3.7437 1.0191
H -1.0301 3.4209 2.8120
C 0.7918 -2.1236 -0.9987
C -0.9449 -1.2733 0.7774
O 2.0831 0.4219 0.0100
C 2.2813 -2.4508 -1.1121
H 1.0233 -2.0082 1.1278
H 2.8854 -1.5483 -1.0673
C 0.0036 -3.4332 -1.0447
H -1.8670 0.2094 2.1003
H 0.2599 -3.9905 -1.9468
Si -0.5240 2.3362 0.6394
H -0.6870 -0.9990 -2.1390
H -1.5397 -0.8875 -0.0532
H 1.5501 2.9549 -0.5507
C 0.5144 -1.4263 0.3447

CC(C)[C@@H]1CC[C@@H](C#N)C1=O, C9H13NO

Rotational constants (GHz): 2.307, 0.680, 0.596

24
CC(C)[C@@H]1CC[C@@H](C#N)C1=O
H 1.2646 0.4764 -1.9012
C 0.9994 1.2498 3.1957
H 0.4025 -1.2367 2.4961
H -0.7714 -1.7963 -2.0861
H -1.6250 -0.3793 0.3771
C 0.1484 0.8625 2.0813
O 1.5746 1.8462 0.3642
C -0.3841 -0.5742 2.1338
H -1.2418 -0.6747 2.7936
C 0.3320 0.0016 -1.5876
H -0.8116 1.2337 -2.9368
H -0.6868 1.5666 2.0206
H 1.3395 -0.9672 0.0351
H 0.9806 -1.9808 -2.1968
H 0.1027 -1.0896 -3.4407
C 0.4876 -0.2865 -0.0955
H -0.7012 1.8988 -1.3124
C 0.8638 0.9446 0.7150
H -0.8264 -1.9452 0.4865
C -0.8062 0.9737 -1.8792
N 1.6809 1.5178 4.0904
C 0.1535 -1.2924 -2.3715
C -0.6994 -0.8805 0.6663
H -1.7761 0.5318 -1.6480